Conformers of C=C(/C=C\CC)C(N)=O, computed (gas phase, atoms numbered as in the SMILES, hydrogens last, ±0.004 eV)

| conformer | shape | energy above the lowest (eV) |
| --- | --- | --- |
| 1 | C1-C2-C3-C4 57°; C3-C4-C5-C6 -112°; C1-C2-C7-N8 -170°; C2-C7-N8-H19 172° | 0.000 |
| 2 | C1-C2-C3-C4 -53°; C3-C4-C5-C6 -130°; C1-C2-C7-N8 169°; C2-C7-N8-H19 -172° | 0.002 |
| 3 | C1-C2-C3-C4 -127°; C3-C4-C5-C6 125°; C1-C2-C7-N8 -160°; C2-C7-N8-H19 -180° | 0.020 |
| 4 | C1-C2-C3-C4 -159°; C3-C4-C5-C6 -111°; C1-C2-C7-N8 50°; C2-C7-N8-H19 13° | 0.040 |